## Reaction enthalpies from bond strengths (computed, gas phase, 298.15 K, bond dissociation enthalpies in kcal/mol, from a machine-learned potential, ±0.5 kcal/mol)

O=C(NCF)NCS + CCl → CCS + O=C(NCl)NCF
Broken: C-N in O=C(NCF)NCS 87.3, C-Cl in CCl 83.6
Formed: C-C in CCS 83.7, N-Cl in O=C(NCl)NCF 62.2
ΔH = 170.9 - 145.9 = 25.0 kcal/mol

O=C(NCS)NCCl + F → O=C(NF)NCCl + CS
Broken: N-C in O=C(NCS)NCCl 87.1, F-H in F 136.3
Formed: N-F in O=C(NF)NCCl 70.8, C-H in CS 94.8
ΔH = 223.4 - 165.6 = 57.8 kcal/mol